Reaction enthalpies from bond strengths, calculated (isolated molecules, 298.15 K, bond dissociation enthalpies in kJ/mol, machine-learned potential, ±2 kJ/mol)

C#Cc1cc(O)cc(C#C)c1 + Cl (hydrogen chloride) → C#Cc1cc(O)cc(Cl)c1 + C#C (acetylene); broken C-C in C#Cc1cc(O)cc(C#C)c1 583.3, Cl-H in Cl (hydrogen chloride) 431.1; formed C-Cl in C#Cc1cc(O)cc(Cl)c1 404.0, C-H in C#C (acetylene) 557.2; ΔH 1014.4 - 961.2 = 53.2 kJ/mol

C=NOC(=O)CC1CCC1 + CCl (chloromethane) → C=NOC(C)=O + ClCC1CCC1 (chloromethylcyclobutane); broken C-C in C=NOC(=O)CC1CCC1 380.3, C-Cl in CCl (chloromethane) 349.7; formed C-C in C=NOC(C)=O 386.1, C-Cl in ClCC1CCC1 (chloromethylcyclobutane) 353.2; ΔH 730.0 - 739.3 = -9.3 kJ/mol

C=CCCOS(C)(=O)=O + Cl (hydrogen chloride) → CS(=O)(=O)OCCl + C=CC (propene); broken C-C in C=CCCOS(C)(=O)=O 317.4, Cl-H in Cl (hydrogen chloride) 431.1; formed C-Cl in CS(=O)(=O)OCCl 336.8, C-H in C=CC (propene) 365.6; ΔH 748.5 - 702.4 = 46.1 kJ/mol

CC(C)N1CCC(F)C1 + N (ammonia) → CC(C)N + FC1CCNC1; broken C-N in CC(C)N1CCC(F)C1 322.8, N-H in N (ammonia) 448.6; formed C-N in CC(C)N 359.6, N-H in FC1CCNC1 383.8; ΔH 771.4 - 743.4 = 28.0 kJ/mol